**Computed weakest bonds of unstable molecules (gas phase, 298.15 K, ±0.02 eV)**

molecule: weakest bond; bond dissociation enthalpy (eV)
- COOCc1ccco1: O-O; 1.727